A relaxed molecule: computed positions (Å); atoms in no particular order

atom x y z
C1 0.497 1.453 -3.427
O2 0.933 1.395 -2.065
O3 -0.642 -0.159 -1.741
C4 1.882 1.143 0.424
H5 0.618 0.485 -3.904
N6 -0.405 -1.588 4.371
H7 2.260 1.104 1.437
H8 2.420 1.730 -0.301
C9 -1.699 -1.793 2.105
H10 1.128 2.196 -3.900
C11 0.768 0.468 0.096
H12 -2.721 -1.437 2.256
C13 -1.051 -1.031 0.981
H14 0.544 -0.276 2.093
H15 -1.777 -2.849 1.843
H16 -0.548 1.747 -3.476
C17 0.262 0.514 -1.308
C18 -0.988 -1.688 3.377
C19 0.069 -0.314 1.118
H20 -1.549 -1.097 0.026

SMILES: C=C(/C=C/CC#N)C(=O)OC